Reaction energies (computed, gas phase, 298.15 K, ±5 kJ/mol):

reaction: type; ΔH (kJ/mol); Gibbs energy of reaction (kJ/mol)
CC(c1ccccc1)c1ccccc1C=CN1CCCNC1 + bromine (BrBr) -> CC(c1ccccc1)c1ccccc1C(Br)C(Br)N1CCCNC1: addition of bromine to the C=C bond; -89.6; -41.2